**Conformers, computed (isolated molecules, atoms numbered as in the SMILES, hydrogens last, machine-learned potential, ±0.1 kcal/mol)**

C=C(C)/C=C/[C@@H](O)CC#N:

conformer,shape,energy above the lowest (kcal/mol)
1,C1-C2-C4-C5 180°; C4-C5-C6-O7 121°; C5-C6-O7-H19 -50°; C5-C6-C8-C9 65°,0.00
2,C1-C2-C4-C5 -179°; C4-C5-C6-O7 121°; C5-C6-O7-H19 -44°; C5-C6-C8-C9 -53°,0.20
3,C1-C2-C4-C5 179°; C4-C5-C6-O7 -3°; C5-C6-O7-H19 -175°; C5-C6-C8-C9 179°,0.32
4,C1-C2-C4-C5 -180°; C4-C5-C6-O7 122°; C5-C6-O7-H19 -60°; C5-C6-C8-C9 175°,0.80
5,C1-C2-C4-C5 -179°; C4-C5-C6-O7 -128°; C5-C6-O7-H19 56°; C5-C6-C8-C9 -67°,0.87

C=C(C)/C=C\[C@@H](O)CC#N:

conformer,shape,energy above the lowest (kcal/mol)
1,C1-C2-C4-C5 53°; C4-C5-C6-O7 121°; C5-C6-O7-H19 -53°; C5-C6-C8-C9 66°,0.00
2,C1-C2-C4-C5 -62°; C4-C5-C6-O7 130°; C5-C6-O7-H19 -53°; C5-C6-C8-C9 65°,0.34
3,C1-C2-C4-C5 -180°; C4-C5-C6-O7 132°; C5-C6-O7-H19 -51°; C5-C6-C8-C9 70°,0.37
4,C1-C2-C4-C5 49°; C4-C5-C6-O7 128°; C5-C6-O7-H19 -50°; C5-C6-C8-C9 -53°,0.98

C=C(C)/C=C\[C@@H](O)Cc1ccccc1:

conformer,shape,energy above the lowest (kcal/mol)
1,C1-C2-C4-C5 53°; C4-C5-C6-O7 122°; C5-C6-O7-H23 -52°; C5-C6-C8-C9 73°; C6-C8-C9-C10 89°,0.00
2,C1-C2-C4-C5 178°; C4-C5-C6-O7 135°; C5-C6-O7-H23 -53°; C5-C6-C8-C9 75°; C6-C8-C9-C10 90°,0.18
3,C1-C2-C4-C5 -63°; C4-C5-C6-O7 130°; C5-C6-O7-H23 -52°; C5-C6-C8-C9 67°; C6-C8-C9-C10 78°,0.35
4,C1-C2-C4-C5 48°; C4-C5-C6-O7 133°; C5-C6-O7-H23 177°; C5-C6-C8-C9 -178°; C6-C8-C9-C10 96°,0.44

C=C(C)/C=C/[C@@H](O)NC(C)=O:

conformer,shape,energy above the lowest (kcal/mol)
1,C1-C2-C4-C5 180°; C4-C5-C6-O7 -1°; C5-C6-O7-H20 -175°; C5-C6-N8-C9 177°; C6-N8-C9-C10 175°; hydrogen bond O7-H···O11 2.20 Å,0.00
2,C1-C2-C4-C5 -179°; C4-C5-C6-O7 2°; C5-C6-O7-H20 -174°; C5-C6-N8-C9 177°; C6-N8-C9-C10 174°; hydrogen bond O7-H···O11 2.21 Å,0.20
3,C1-C2-C4-C5 179°; C4-C5-C6-O7 -154°; C5-C6-O7-H20 -172°; C5-C6-N8-C9 178°; C6-N8-C9-C10 173°; hydrogen bond O7-H···O11 2.24 Å,0.75
4,C1-C2-C4-C5 -180°; C4-C5-C6-O7 117°; C5-C6-O7-H20 65°; C5-C6-N8-C9 -72°; C6-N8-C9-C10 -178°; hydrogen bond O7-H···O11 2.07 Å,1.93
5,C1-C2-C4-C5 180°; C4-C5-C6-O7 15°; C5-C6-O7-H20 65°; C5-C6-N8-C9 -74°; C6-N8-C9-C10 -177°; hydrogen bond O7-H···O11 2.09 Å,2.59